Distorted molecules: calculated positions (bohr) and forces (hartree/bohr, ±0.00018); atoms in the order of the SMILES, hydrogens last

C#CC(=C)CO/C=C\SC

Energy above the relaxed shape: 0.0501 hartree

C1: at (1.081, -2.647, -8.242); force (0.0000, -0.0001, -0.0004)
C2: at (0.463, -1.875, -6.185); force (0.0000, -0.0005, 0.0004)
C3: at (-0.265, -1.119, -3.696); force (-0.0003, 0.0004, 0.0010)
C4: at (-0.755, 1.286, -3.096); force (0.0001, -0.0002, -0.0001)
C5: at (-0.462, -3.257, -1.815); force (0.0062, 0.0043, 0.0007)
O6: at (-0.986, -2.409, 0.662); force (-0.0745, -0.0116, -0.0189)
C7: at (0.707, -1.354, 2.028); force (0.1623, -0.1288, -0.1073)
C8: at (0.826, 0.225, 3.734); force (-0.0288, 0.0947, 0.0941)
S9: at (-2.080, 1.595, 4.500); force (-0.0105, 0.0136, 0.0137)
C10: at (-0.941, 4.316, 6.202); force (-0.0032, 0.0013, -0.0005)
H11: at (1.618, -3.277, -10.070); force (0.0000, 0.0001, 0.0003)
H12: at (-1.320, 1.794, -1.200); force (-0.0003, 0.0007, -0.0003)
H13: at (-0.601, 2.753, -4.505); force (0.0000, -0.0001, 0.0003)
H14: at (-2.006, -4.509, -2.345); force (-0.0002, 0.0010, 0.0023)
H15: at (1.288, -4.361, -1.841); force (0.0013, 0.0011, 0.0027)
H16: at (2.869, -2.381, 1.475); force (-0.0539, 0.0289, 0.0167)
H17: at (2.463, 0.775, 4.822); force (0.0008, -0.0054, -0.0052)
H18: at (0.197, 3.741, 7.813); force (0.0001, -0.0004, 0.0003)
H19: at (0.144, 5.552, 4.973); force (0.0003, 0.0004, -0.0001)
H20: at (-2.599, 5.322, 6.882); force (0.0008, 0.0006, 0.0003)

CC(=O)OCSC(=O)C[S@@](C)=O

Energy above the relaxed shape: 0.0140 hartree

C1: at (-6.627, 0.494, 0.635); force (-0.0310, -0.0202, -0.0095)
C2: at (-4.280, -0.547, -0.361); force (0.0505, 0.0061, -0.0148)
O3: at (-2.514, -1.266, 0.901); force (-0.0114, -0.0042, -0.0058)
O4: at (-4.063, -0.370, -2.980); force (-0.0351, -0.0003, 0.0298)
C5: at (-1.841, -1.228, -4.082); force (0.0032, 0.0216, -0.0202)
S6: at (0.603, 1.132, -3.686); force (0.0081, 0.0016, -0.0006)
C7: at (2.885, -0.620, -1.825); force (-0.0235, 0.0166, -0.0185)
O8: at (2.735, -2.848, -1.561); force (0.0056, -0.0178, 0.0073)
C9: at (4.804, 1.084, -0.712); force (0.0392, -0.0140, 0.0010)
S10: at (3.761, 2.592, 2.169); force (0.0166, 0.0097, 0.0217)
C11: at (3.133, -0.250, 3.961); force (0.0264, 0.0283, 0.0220)
O12: at (6.104, 3.726, 3.318); force (-0.0182, -0.0081, -0.0120)
H13: at (-6.754, 0.310, 2.642); force (0.0044, -0.0029, 0.0100)
H14: at (-8.199, -0.556, -0.227); force (0.0018, 0.0032, 0.0032)
H15: at (-6.913, 2.406, 0.121); force (0.0023, 0.0197, -0.0076)
H16: at (-2.314, -1.423, -6.099); force (0.0068, -0.0010, 0.0098)
H17: at (-1.119, -2.893, -3.266); force (0.0066, -0.0234, 0.0093)
H18: at (5.397, 2.587, -2.024); force (-0.0062, -0.0035, 0.0061)
H19: at (6.530, -0.076, -0.218); force (-0.0178, 0.0133, -0.0030)
H20: at (4.780, -1.481, 3.900); force (0.0014, 0.0034, 0.0043)
H21: at (2.653, 0.436, 5.896); force (0.0075, -0.0074, -0.0155)
H22: at (1.599, -1.148, 3.169); force (-0.0373, -0.0210, -0.0170)

CSBC[S@@](C)=O

Energy above the relaxed shape: 0.0076 hartree

C1: at (-2.078, -2.351, -5.119); force (-0.0197, -0.0005, 0.0193)
S2: at (0.493, -2.366, -2.811); force (-0.0087, 0.0182, -0.0045)
B3: at (0.324, 0.762, -1.480); force (0.0283, -0.0385, 0.0109)
C4: at (2.451, 1.297, 0.591); force (-0.0007, 0.0085, -0.0129)
S5: at (1.140, 2.842, 3.321); force (0.0349, 0.0011, 0.0244)
C6: at (-0.690, 0.205, 4.325); force (-0.0103, -0.0181, -0.0154)
O7: at (3.291, 3.084, 5.232); force (-0.0296, -0.0021, -0.0238)
H8: at (-2.872, -4.252, -5.220); force (0.0011, 0.0022, 0.0029)
H9: at (-1.484, -1.856, -6.976); force (0.0099, 0.0063, -0.0112)
H10: at (-3.582, -1.024, -4.482); force (0.0124, -0.0105, -0.0049)
H11: at (-1.276, 2.115, -2.029); force (-0.0140, 0.0152, -0.0056)
H12: at (3.711, 2.752, -0.224); force (-0.0021, -0.0047, 0.0039)
H13: at (3.637, -0.317, 1.196); force (-0.0086, 0.0073, -0.0020)
H14: at (-2.242, -0.202, 2.950); force (0.0130, 0.0046, 0.0088)
H15: at (-1.516, 0.635, 6.116); force (-0.0041, 0.0051, 0.0114)
H16: at (0.526, -1.468, 4.515); force (-0.0019, 0.0060, -0.0014)

CS(=O)(=O)COC(=O)/C=C\CC(=O)O

Energy above the relaxed shape: 0.0205 hartree

C1: at (-3.441, 3.367, -0.842); force (-0.0063, 0.0213, -0.0440)
S2: at (-0.698, 4.655, 0.449); force (0.0221, -0.1088, 0.0214)
O3: at (-0.619, 3.847, 3.071); force (-0.0033, 0.0163, -0.0137)
O4: at (-0.267, 7.110, -0.296); force (0.0017, 0.0819, -0.0143)
C5: at (1.895, 2.995, -1.200); force (-0.0097, -0.0140, 0.0405)
O6: at (1.873, 0.322, -0.953); force (-0.0058, -0.0057, -0.0127)
C7: at (0.718, -0.927, -2.953); force (-0.0023, 0.0291, 0.0182)
O8: at (-0.273, 0.203, -4.650); force (0.0005, 0.0045, -0.0101)
C9: at (0.680, -3.614, -2.729); force (0.0107, -0.0530, 0.0420)
C10: at (1.001, -5.074, -0.582); force (-0.0005, 0.0127, -0.0309)
C11: at (1.589, -4.168, 2.056); force (-0.0108, -0.0272, -0.0020)
C12: at (-0.214, -2.175, 2.978); force (0.0288, 0.0046, 0.0084)
O13: at (-2.292, -1.841, 2.153); force (-0.0086, 0.0048, 0.0048)
O14: at (0.947, -0.769, 4.797); force (-0.0081, -0.0276, -0.0167)
H15: at (-3.447, 3.716, -3.001); force (0.0027, -0.0106, 0.0372)
H16: at (-4.918, 4.521, -0.053); force (-0.0092, 0.0041, 0.0051)
H17: at (-3.702, 1.431, -0.282); force (0.0036, -0.0067, 0.0000)
H18: at (1.870, 3.535, -3.084); force (-0.0028, 0.0115, -0.0352)
H19: at (3.584, 3.645, -0.262); force (0.0034, 0.0041, 0.0043)
H20: at (0.255, -4.616, -4.436); force (-0.0023, 0.0004, -0.0068)
H21: at (0.874, -7.142, -0.855); force (-0.0009, 0.0156, 0.0014)
H22: at (1.442, -5.832, 3.348); force (0.0021, 0.0141, -0.0071)
H23: at (3.502, -3.481, 2.143); force (0.0058, 0.0043, 0.0029)
H24: at (-0.102, 0.673, 4.943); force (-0.0111, 0.0241, 0.0071)